# Calculated tautomers (gas phase, 298.15 K, ±1 to 3 kJ/mol)

tautomer A: tautomer B, ΔH (A to B) (kJ/mol), ΔG (A to B) (kJ/mol)
- OC(O)=CC1CC1[SiH3]: O=C(O)CC1CC1[SiH3], -99.6, -99.9
- OC(O)=CC1CC1c1ccc(Cl)cc1: O=C(O)CC1CC1c1ccc(Cl)cc1, -104.5, -102.2
- OC=C1CC1: O=CC1CC1, -88.0, -87.2
- OC=C1CC1CCl: O=CC1CC1CCl, -79.8, -80.5